Reaction thermochemistry (computed, gas phase, 298.15 K, from a machine-learned potential, ±0.6 kcal/mol)

reaction	type	ΔH (kcal/mol)	Gibbs energy of reaction (kcal/mol)
C#Cc1ccsc1 + nitric acid (O[N+](=O)[O-]) = C#Cc1csc([N+](=O)[O-])c1 + water (O)	nitration of the aromatic ring with nitric acid	-25.4	-24.1
C#Cc1ccsc1 + chlorine (ClCl) = C#Cc1csc(Cl)c1 + hydrogen chloride (Cl)	chlorination of the aromatic ring	-24.8	-24.5
CNC(=O)NCS + water (O) = methylamine (CN) + O=C(O)NCS	hydrolysis of the C(=O)-N bond	4.6	3.7
CNC(=O)NCS + water (O) = CNC(=O)O + NCS	hydrolysis of the C(=O)-N bond	3.3	1.4
C#CC(=O)C=CCO + methanol (CO) = C#CC(O)(C=CCO)OC	addition of methanol to the carbonyl group	-4.1	8.6
C#CC(=O)C=CCO + bromine (BrBr) = C#CC(=O)C(Br)C(Br)CO	addition of bromine to the C=C bond	-25.1	-13.3
Nc1cocc1CO + nitric acid (O[N+](=O)[O-]) = Nc1c(CO)coc1[N+](=O)[O-] + water (O)	nitration of the aromatic ring with nitric acid	-33.4	-31.6
Nc1cocc1CO = Nc1cocc1C=O + hydrogen ([H][H])	loss of hydrogen from the alcohol	16.3	7.4